Geometry (computed, isolated molecules, Å, at the energy minimum)

29
C11H16BrN
H 1.6140 -0.3810 3.8848
H 0.6559 0.1974 -3.5770
C 1.1380 -0.3203 -2.7451
C -0.8430 -1.4223 0.0714
N -0.3172 0.3112 3.9813
H -2.7015 -0.1069 1.6399
C -1.7219 -0.1796 2.0914
H 0.0927 -1.8741 -0.2464
C -1.4910 0.3725 3.3423
C -0.4507 0.7885 -1.1141
H 0.6793 -1.3051 -2.6552
C 0.5389 -0.9178 2.1027
C -0.6814 -0.8419 1.4436
H 2.1861 -0.4657 -3.0052
H 1.6932 2.4014 -0.6798
C 1.7734 1.8094 -1.5916
H -0.8736 1.4280 -1.8947
H -0.4799 1.3687 -0.1884
H -2.2860 0.8907 3.8623
H 1.3725 2.4042 -2.4147
C 1.0084 0.4979 -1.4659
Br -2.0812 -2.9477 0.1576
H -1.4508 -0.9597 -1.9192
C 0.6700 -0.3310 3.3575
H 1.4570 -0.0704 -0.6448
H 2.8302 1.6323 -1.7903
H 1.3799 -1.4278 1.6519
C -1.3540 -0.4362 -0.9682
H -2.3574 -0.1146 -0.6862

Structure: CC(C)CC[C@H](Br)c1ccncc1